Isomers of C13H20O3S2Si, computed (isolated molecules, 298.15 K, machine-learned potential, ±0.013 eV)

isomer                                       relative enthalpy (eV)
COc1cscc1OC(=O)[C@@H]1CSC[C@H]1[Si](C)(C)C   0.000
COc1cscc1OC(=O)[C@@H]1CSC[C@@H]1[Si](C)(C)C  0.013